## Calculated geometry (isolated molecules, Å, at the energy minimum)

### CN(C)NC(=S)NCCl, C4H10ClN3S

19
C4H10ClN3S
Cl -1.265 3.019 1.778
H -0.273 -2.637 -0.709
N 0.938 -0.550 0.150
H 0.384 1.397 -1.460
C 0.632 0.163 1.273
C 0.013 -1.933 -1.484
H -0.720 -1.963 -2.288
S 1.809 0.583 2.359
C 0.398 0.412 -1.921
N 0.033 -0.590 -0.923
H 1.929 -0.591 -0.056
H -1.247 0.202 0.589
H -0.561 1.313 3.245
N -0.693 0.423 1.405
H 1.395 0.224 -2.338
H -0.331 0.386 -2.729
C -1.205 1.312 2.375
H -2.228 1.054 2.623
H 0.990 -2.223 -1.889

Rotational constants (GHz): 1.489, 0.709, 0.559

### CN(C)NC(=S)NCF, C4H10FN3S

19
C4H10FN3S
H 1.406 -0.904 -2.133
C 0.258 1.359 0.335
H -0.668 1.236 -1.439
H -0.179 -0.861 -2.936
S 0.015 2.993 0.469
C 1.136 0.989 2.581
H 1.976 0.420 2.969
H 0.321 -2.304 -2.032
N -0.082 0.701 -0.809
C -1.590 -1.088 -0.650
N 0.836 0.562 1.268
H 1.330 2.056 2.575
H -1.963 -0.683 0.287
F 0.065 0.754 3.434
H -2.215 -0.718 -1.474
C 0.370 -1.218 -2.056
H 0.831 -0.423 1.047
H -1.654 -2.173 -0.621
N -0.193 -0.698 -0.817

Rotational constants (GHz): 1.805, 0.859, 0.683

### CN(C)NC(=S)Nc1ccncc1, C8H12N4S

25
C8H12N4S
C -0.966 0.733 -3.215
H -0.425 -0.393 -0.333
H -1.178 -0.150 -3.814
C -0.179 -0.357 1.705
H 0.818 2.249 -1.781
C 0.074 -0.455 4.074
H 1.935 -0.382 -1.963
H -0.588 1.523 -3.875
H 0.416 -0.008 4.999
C 1.247 -0.127 -2.765
H -1.879 1.075 -2.739
S 1.142 2.586 0.822
H 1.719 0.616 -3.420
N 0.261 1.500 -1.385
C 0.428 1.357 -0.028
N -0.069 0.181 0.423
N -0.508 -1.649 4.185
C 0.267 0.237 2.882
H 0.747 1.200 2.873
H 1.031 -1.021 -3.346
C -0.932 -2.201 3.043
H -1.408 -3.169 3.128
H -1.162 -2.111 0.915
N 0.004 0.376 -2.188
C -0.794 -1.609 1.801

Rotational constants (GHz): 1.216, 0.399, 0.320

### CNC(=S)NCC(=O)O, C4H8N2O2S

17
C4H8N2O2S
O 1.028 1.194 -2.033
H 0.864 1.865 0.999
N -0.034 0.152 0.183
C -0.592 -0.497 1.224
H 0.689 -2.505 -0.318
H -0.926 -2.220 -1.002
H -1.171 -2.294 1.843
H -0.733 2.124 0.342
O 1.052 3.269 -1.184
H 1.432 3.444 -2.054
C 0.193 1.568 0.192
H 0.227 -0.327 -0.664
H -0.634 -3.613 0.036
S -1.058 0.279 2.627
N -0.751 -1.827 1.060
C -0.383 -2.570 -0.122
C 0.797 1.957 -1.128

Rotational constants (GHz): 2.099, 0.790, 0.578

### CNC(=S)NCl, C2H5ClN2S

11
C2H5ClN2S
H -0.457 -0.649 2.336
C 0.023 0.077 1.687
N -0.120 -0.376 0.320
C 0.265 0.362 -0.718
S 0.922 1.879 -0.633
N 0.176 -0.235 -1.974
H -0.448 1.050 1.809
H 1.074 0.171 1.954
Cl -1.023 -1.456 -2.219
H -0.515 -1.283 0.139
H 0.105 0.462 -2.702

Rotational constants (GHz): 3.644, 1.495, 1.078

### CNC(=S)NOC, C3H8N2OS

15
C3H8N2OS
H -2.379 -1.496 -1.650
H -0.585 2.030 2.188
H -1.393 -2.031 -0.259
H 0.941 2.561 1.440
H 1.299 -0.690 -1.765
N 0.109 0.785 0.697
C -1.372 -1.705 -1.298
C 1.088 0.200 0.007
O -0.659 -0.478 -1.425
H -0.917 -2.479 -1.913
H 0.944 1.205 2.564
C 0.369 1.702 1.785
S 2.709 0.390 0.282
N 0.665 -0.686 -0.977
H -0.820 0.692 0.322

Rotational constants (GHz): 3.443, 1.409, 1.046